Conformers (calculated, gas phase, atoms numbered as in the SMILES, hydrogens last, machine-learned potential, ±0.1 kcal/mol)

**NN[C@@H]1CCCCc2cnncc21**

| conformer | shape | energy above the lowest (kcal/mol) |
| --- | --- | --- |
| 1 | H14-N1-N2-C3 32°; N1-N2-C3-C4 -165° | 0.00 |
| 2 | H14-N1-N2-C3 -32°; N1-N2-C3-C4 -68° | 0.21 |
| 3 | H14-N1-N2-C3 30°; N1-N2-C3-C4 -162° | 0.44 |
| 4 | H14-N1-N2-C3 -28°; N1-N2-C3-C4 -71° | 1.59 |
| 5 | H14-N1-N2-C3 -166°; N1-N2-C3-C4 -161° | 2.88 |

**NN[C@@H]1CCCNC1**

| conformer | shape | energy above the lowest (kcal/mol) |
| --- | --- | --- |
| 1 | H9-N1-N2-C3 87°; N1-N2-C3-C4 -72°; N2 on C3 equatorial | 0.00 |
| 2 | H9-N1-N2-C3 87°; N1-N2-C3-C4 -174°; N2 on C3 equatorial | 0.55 |
| 3 | H9-N1-N2-C3 87°; N1-N2-C3-C4 -72°; N2 on C3 equatorial | 0.56 |
| 4 | H9-N1-N2-C3 -91°; N1-N2-C3-C4 -177°; N2 on C3 equatorial | 0.69 |
| 5 | H9-N1-N2-C3 -91°; N1-N2-C3-C4 54°; N2 on C3 equatorial | 1.39 |

**NN[C@@H]1CCCNCC1**

| conformer | shape | energy above the lowest (kcal/mol) |
| --- | --- | --- |
| 1 | H10-N1-N2-C3 -29°; N1-N2-C3-C4 -75° | 0.00 |
| 2 | H10-N1-N2-C3 -29°; N1-N2-C3-C4 -67° | 0.24 |
| 3 | H10-N1-N2-C3 -28°; N1-N2-C3-C4 -73° | 0.35 |
| 4 | H10-N1-N2-C3 154°; N1-N2-C3-C4 -73° | 0.67 |
| 5 | H10-N1-N2-C3 -157°; N1-N2-C3-C4 -163° | 1.13 |